Computed tautomers (gas phase, 298.15 K, machine-learned potential, ±1.5 kJ/mol)

{"tautomer_a": "C#CCC(N)C=CO", "tautomer_b": "C#CCC(N)CC=O", "delta_h_a_to_b_kj_per_mol": -19, "delta_g_a_to_b_kj_per_mol": -22, "b_at_equilibrium": ">99"}